Effects of one substituent, calculated (gas phase, 298.15 K, ±2 kJ/mol):

**Bond dissociation enthalpy**

substituent: molecule, product, bond dissociation enthalpy (kJ/mol)
chloro: CN(C)N1CCN(Cl)CC1, CN(C)N1[CH]CN(Cl)CC1 + [H], 389.2
bromo: CN(C)N1CCN(Br)CC1, CN(C)N1[CH]CN(Br)CC1 + [H], 389.5
aminomethyl: CN(C)N1CCN(CN)CC1, CN(C)N1[CH]CN(CN)CC1 + [H], 389.9
cyano: CN(C)N1CCN(C#N)CC1, CN(C)N1[CH]CN(C#N)CC1 + [H], 390.3
ethynyl: C#CN1CCN(N(C)C)CC1, C#CN1C[CH]N(N(C)C)CC1 + [H], 390.5
dimethylamino: CN(C)N1CCN(N(C)C)CC1, CN(C)N1[CH]CN(N(C)C)CC1 + [H], 390.8
methylthio: CSN1CCN(N(C)C)CC1, CSN1C[CH]N(N(C)C)CC1 + [H], 391.5
methylsulfonyl: CN(C)N1CCN(S(C)(=O)=O)CC1, CN(C)N1[CH]CN(S(C)(=O)=O)CC1 + [H], 396.8

**Deprotonation enthalpy**

substituent: molecule, product, deprotonation enthalpy (kJ/mol)
bromo: NC(CBr)CC(=O)O, NC([CH-]C(=O)O)CBr, 1492.9
carbamoyl: NC(=O)CC(N)CC(=O)O, NC(=O)CC(N)[CH-]C(=O)O, 1494.5
formyl: NC(CC=O)CC(=O)O, NC([CH-]C(=O)O)CC=O, 1499.7
aminomethyl: NCCC(N)CC(=O)O, NCCC(N)[CH-]C(=O)O, 1511.3
methoxycarbonyl: COC(=O)CC(N)CC(=O)O, COC(=O)CC(N)[CH-]C(=O)O, 1520.0
amino: NCC(N)CC(=O)O, NCC(N)[CH-]C(=O)O, 1522.2
methyl: CCC(N)CC(=O)O, CCC(N)[CH-]C(=O)O, 1526.0
tert-butyl: CC(C)(C)CC(N)CC(=O)O, CC(C)(C)CC(N)[CH-]C(=O)O, 1527.9

cyano: CC(C)(C)c1cccc(C(=O)NCC#N)c1, CC(C)(C)c1cccc(C(=O)[N-]CC#N)c1, 1413.6
carbamoyl: CC(C)(C)c1cccc(C(=O)NCC(N)=O)c1, CC(C)(C)c1cccc(C(=O)[N-]CC(N)=O)c1, 1428.3
hydroxy: CC(C)(C)c1cccc(C(=O)NCO)c1, CC(C)(C)c1cccc(C(=O)[N-]CO)c1, 1451.1
methoxy: COCNC(=O)c1cccc(C(C)(C)C)c1, COC[N-]C(=O)c1cccc(C(C)(C)C)c1, 1465.1
amino: CC(C)(C)c1cccc(C(=O)NCN)c1, CC(C)(C)c1cccc(C(=O)[N-]CN)c1, 1465.8
isopropyl: CC(C)CNC(=O)c1cccc(C(C)(C)C)c1, CC(C)C[N-]C(=O)c1cccc(C(C)(C)C)c1, 1473.8
methyl: CCNC(=O)c1cccc(C(C)(C)C)c1, CC[N-]C(=O)c1cccc(C(C)(C)C)c1, 1478.5
H: CNC(=O)c1cccc(C(C)(C)C)c1, C[N-]C(=O)c1cccc(C(C)(C)C)c1, 1480.1